Reaction enthalpies from bond strengths, computed (gas phase, 298.15 K, bond dissociation enthalpies in kJ/mol, from a machine-learned potential, ±1.7 kJ/mol)

BrC1=CC1 + F -> FC1C=C1Br + [H][H]
Broken: C-H in BrC1=CC1 418.3, F-H in F 570.3
Formed: C-F in FC1C=C1Br 496.0, H-H in [H][H] 435.4
ΔH = 988.6 - 931.4 = 57.2 kJ/mol